## Computed bond dissociation enthalpy by substituent (isolated molecules, 298.15 K, from a machine-learned potential, ±0.6 kcal/mol)

substituent,molecule,product,bond dissociation enthalpy (kcal/mol)
H,O=C(O)COC(=O)c1ccccc1,O=C(O)COC(=O)c1[c]cccc1 + [H],113.8
aminomethyl,NCc1cccc(C(=O)OCC(=O)O)c1,NCc1cc[c]c(C(=O)OCC(=O)O)c1 + [H],113.9
acetyl,CC(=O)c1cccc(C(=O)OCC(=O)O)c1,CC(=O)c1cc[c]c(C(=O)OCC(=O)O)c1 + [H],114.0
isopropyl,CC(C)c1cccc(C(=O)OCC(=O)O)c1,CC(C)c1cc[c]c(C(=O)OCC(=O)O)c1 + [H],114.0
hydroxymethyl,O=C(O)COC(=O)c1cccc(CO)c1,O=C(O)COC(=O)c1[c]ccc(CO)c1 + [H],114.0
ethyl,CCc1cccc(C(=O)OCC(=O)O)c1,CCc1cc[c]c(C(=O)OCC(=O)O)c1 + [H],114.0
tert-butyl,CC(C)(C)c1cccc(C(=O)OCC(=O)O)c1,CC(C)(C)c1cc[c]c(C(=O)OCC(=O)O)c1 + [H],114.1
vinyl,C=Cc1cccc(C(=O)OCC(=O)O)c1,C=Cc1cc[c]c(C(=O)OCC(=O)O)c1 + [H],114.1
ethynyl,C#Cc1cccc(C(=O)OCC(=O)O)c1,C#Cc1cc[c]c(C(=O)OCC(=O)O)c1 + [H],114.2
trifluoromethyl,O=C(O)COC(=O)c1cccc(C(F)(F)F)c1,O=C(O)COC(=O)c1[c]ccc(C(F)(F)F)c1 + [H],114.2
methylthio,CSc1cccc(C(=O)OCC(=O)O)c1,CSc1cc[c]c(C(=O)OCC(=O)O)c1 + [H],114.4
mercapto,O=C(O)COC(=O)c1cccc(S)c1,O=C(O)COC(=O)c1[c]ccc(S)c1 + [H],114.5
cyano,N#Cc1cccc(C(=O)OCC(=O)O)c1,N#Cc1cc[c]c(C(=O)OCC(=O)O)c1 + [H],114.5
bromo,O=C(O)COC(=O)c1cccc(Br)c1,O=C(O)COC(=O)c1[c]ccc(Br)c1 + [H],114.5
acetamido,CC(=O)Nc1cccc(C(=O)OCC(=O)O)c1,CC(=O)Nc1cc[c]c(C(=O)OCC(=O)O)c1 + [H],114.5
methylsulfonyl,CS(=O)(=O)c1cccc(C(=O)OCC(=O)O)c1,CS(=O)(=O)c1cc[c]c(C(=O)OCC(=O)O)c1 + [H],114.6
chloro,O=C(O)COC(=O)c1cccc(Cl)c1,O=C(O)COC(=O)c1[c]ccc(Cl)c1 + [H],114.6
methoxy,COc1cccc(C(=O)OCC(=O)O)c1,COc1cc[c]c(C(=O)OCC(=O)O)c1 + [H],114.7
amino,Nc1cccc(C(=O)OCC(=O)O)c1,Nc1cc[c]c(C(=O)OCC(=O)O)c1 + [H],114.7
nitro,O=C(O)COC(=O)c1cccc([N+](=O)[O-])c1,O=C(O)COC(=O)c1[c]ccc([N+](=O)[O-])c1 + [H],114.8